**Calculated bond dissociation enthalpies (isolated molecules, 298.15 K, machine-learned potential, ±0.5 kcal/mol)**

CN(C)c1ccncn1:

bond: radicals formed | bond dissociation enthalpy (kcal/mol)
C-N: methyl radical, [CH3] + C[N]c1ccncn1 | 78.9
C-N: C[N]C + [c]1ccncn1 | 99.0
C-H: [CH2]N(C)c1ccncn1 + hydrogen atom, [H] | 91.2
C-H: CN(C)c1[c]cncn1 + hydrogen atom, [H] | 112.2
C-H: CN(C)c1c[c]ncn1 + hydrogen atom, [H] | 107.0
C-H: CN(C)c1ccn[c]n1 + hydrogen atom, [H] | 107.7

CN(C)c1ncccn1:

C-N: methyl radical, [CH3] + C[N]c1ncccn1 | 83.1
C-N: C[N]C + [c]1ncccn1 | 102.9
C-H: [CH2]N(C)c1ncccn1 + hydrogen atom, [H] | 91.1
C-H: CN(C)c1n[c]ccn1 + hydrogen atom, [H] | 105.5
C-H: CN(C)c1nc[c]cn1 + hydrogen atom, [H] | 115.8

COCc1ncccn1:

C-O: methyl radical, [CH3] + [O]Cc1ncccn1 | 83.4
C-O: methoxy radical, C[O] + [CH2]c1ncccn1 | 72.8
C-C: [CH2]OC + [c]1ncccn1 | 95.5
C-H: [CH2]OCc1ncccn1 + hydrogen atom, [H] | 96.1
C-H: CO[CH]c1ncccn1 + hydrogen atom, [H] | 82.9
C-H: COCc1n[c]ccn1 + hydrogen atom, [H] | 106.3
C-H: COCc1nc[c]cn1 + hydrogen atom, [H] | 114.4

COc1ccnc(N)n1:

C-O: methyl radical, [CH3] + Nc1nccc([O])n1 | 77.4
C-O: methoxy radical, C[O] + Nc1n[c]ccn1 | 105.6
C-N: COc1ccn[c]n1 + amino radical, [NH2] | 110.9
C-H: [CH2]Oc1ccnc(N)n1 + hydrogen atom, [H] | 98.8
C-H: COc1[c]cnc(N)n1 + hydrogen atom, [H] | 117.3
C-H: COc1c[c]nc(N)n1 + hydrogen atom, [H] | 107.7
N-H: COc1ccnc([NH])n1 + hydrogen atom, [H] | 103.1

COc1ccncn1:

C-O: methyl radical, [CH3] + [O]c1ccncn1 | 80.9
C-O: methoxy radical, C[O] + [c]1ccncn1 | 105.9
C-H: [CH2]Oc1ccncn1 + hydrogen atom, [H] | 99.1
C-H: COc1[c]cncn1 + hydrogen atom, [H] | 115.6
C-H: COc1c[c]ncn1 + hydrogen atom, [H] | 108.0
C-H: COc1ccn[c]n1 + hydrogen atom, [H] | 108.5

COc1ncccn1:

C-O: methyl radical, [CH3] + [O]c1ncccn1 | 80.5
C-O: methoxy radical, C[O] + [c]1ncccn1 | 107.5
C-H: [CH2]Oc1ncccn1 + hydrogen atom, [H] | 98.8
C-H: COc1n[c]ccn1 + hydrogen atom, [H] | 106.4
C-H: COc1nc[c]cn1 + hydrogen atom, [H] | 115.9